## Bond dissociation enthalpy by substituent, calculated (gas phase, 298.15 K, ±2 kJ/mol)

substituent: molecule; product; bond dissociation enthalpy (kJ/mol)
- isopropyl: CC(C)C(N)C(=O)NCC1CC1; CC(C)C(N)C(=O)N[CH]C1CC1 + [H]; 382
- 4-nitrophenyl: NC(C(=O)NCC1CC1)c1ccc([N+](=O)[O-])cc1; NC(C(=O)N[CH]C1CC1)c1ccc([N+](=O)[O-])cc1 + [H]; 382
- dimethylamino: CN(C)C(N)C(=O)NCC1CC1; CN(C)C(N)C(=O)N[CH]C1CC1 + [H]; 383
- amino: NC(N)C(=O)NCC1CC1; NC(N)C(=O)N[CH]C1CC1 + [H]; 384
- phenyl: NC(C(=O)NCC1CC1)c1ccccc1; NC(C(=O)N[CH]C1CC1)c1ccccc1 + [H]; 386
- cyano: N#CC(N)C(=O)NCC1CC1; N#CC(N)C(=O)N[CH]C1CC1 + [H]; 386
- nitro: NC(C(=O)NCC1CC1)[N+](=O)[O-]; NC(C(=O)N[CH]C1CC1)[N+](=O)[O-] + [H]; 388
- acetyl: CC(=O)C(N)C(=O)NCC1CC1; CC(=O)C(N)C(=O)N[CH]C1CC1 + [H]; 392

- cyano: N#CCC(=O)CC(=O)OO; [CH2]C#N + O=[C]CC(=O)OO; 317
- acetyl: CC(=O)CC(=O)CC(=O)OO; [CH2]C(C)=O + O=[C]CC(=O)OO; 335
- methoxycarbonyl: COC(=O)CC(=O)CC(=O)OO; [CH2]C(=O)OC + O=[C]CC(=O)OO; 339
- carbamoyl: NC(=O)CC(=O)CC(=O)OO; [CH2]C(N)=O + O=[C]CC(=O)OO; 345
- H: CC(=O)CC(=O)OO; [CH3] + O=[C]CC(=O)OO; 360
- isopropyl: CC(C)CC(=O)CC(=O)OO; [CH2]C(C)C + O=[C]CC(=O)OO; 360
- methylsulfonyl: CS(=O)(=O)CC(=O)CC(=O)OO; [CH2]S(C)(=O)=O + O=[C]CC(=O)OO; 365
- hydroxymethyl: O=C(CCO)CC(=O)OO; O=[C]CC(=O)OO + [CH2]CO; 366

- amino: NCC#CCC1CC1; [C]#CCN + [CH2]C1CC1; 507
- isopropyl: CC(C)CC#CCC1CC1; [C]#CCC(C)C + [CH2]C1CC1; 510
- tert-butyl: CC(C)(C)CC#CCC1CC1; [C]#CCC(C)(C)C + [CH2]C1CC1; 511
- benzyl: C(#CCC1CC1)CCc1ccccc1; [C]#CCCc1ccccc1 + [CH2]C1CC1; 513
- acetoxy: CC(=O)OCC#CCC1CC1; [C]#CCOC(C)=O + [CH2]C1CC1; 515
- methoxycarbonyl: COC(=O)CC#CCC1CC1; [C]#CCC(=O)OC + [CH2]C1CC1; 515
- carboxy: O=C(O)CC#CCC1CC1; [C]#CCC(=O)O + [CH2]C1CC1; 516
- nitro: O=[N+]([O-])CC#CCC1CC1; [C]#CC[N+](=O)[O-] + [CH2]C1CC1; 520